# Acidities (computed, gas phase, 298.15 K, ±0.5 kcal/mol)

## NC(=O)C1CCCC(N)C1

| ion formed | atom | deprotonation enthalpy (kcal/mol) |
| --- | --- | --- |
| [NH-]C(=O)C1CCCC(N)C1 | N | 357.7 |
| NC(=O)[C-]1CCCC(N)C1 | C | 372.4 |
| [NH-]C1CCCC(C(N)=O)C1 | N | 388.3 |

## NC(=O)C1CCCC(O)C1

| ion formed | atom | deprotonation enthalpy (kcal/mol) |
| --- | --- | --- |
| [NH-]C(=O)C1CCCC(O)C1 | N | 353.2 |
| NC(=O)[C-]1CCCC(O)C1 | C | 368.8 |

## NC(=O)C1CCCC(OO)C1

| ion formed | atom | deprotonation enthalpy (kcal/mol) |
| --- | --- | --- |
| [NH-]C(=O)C1CCCC(OO)C1 | N | 349.8 |
| NC(=O)C1CCCC(O[O-])C1 | O | 357.9 |
| NC(=O)[C-]1CCCC(OO)C1 | C | 365.0 |

## NC1CCCC(Br)C1

| ion formed | atom | deprotonation enthalpy (kcal/mol) |
| --- | --- | --- |
| [NH-]C1CCCC(Br)C1 | N | 385.6 |